Enthalpies of isomers (calculated, gas phase, 298.15 K)

**C14H18N2Si (±0.7 kcal/mol)**

| isomer | ΔH relative to the lowest isomer listed (kcal/mol) |
| --- | --- |
| C[Si](C)(C)c1cccnc1-c1ccc(N)cc1 | 0.0 |
| Cc1ccc2c([Si](C)(C)C)n(C#N)c(C)c2c1 | 15.1 |

**C9H10O2 (±0.2 kcal/mol)**

| isomer | ΔH relative to the lowest isomer listed (kcal/mol) |
| --- | --- |
| OOC/C=C/c1ccccc1 | 0.0 |
| OOC/C=C\c1ccccc1 | 2.2 |

**C11H21NO (±0.2 kcal/mol)**

| isomer | ΔH relative to the lowest isomer listed (kcal/mol) |
| --- | --- |
| CC(=O)[C@H]1CCC[C@@H](C(C)(C)C)N1 | 0.0 |
| CC(=O)[C@H]1CCC[C@H](C(C)(C)C)N1 | 0.8 |

**C9H14O4 (±0.2 kcal/mol)**

| isomer | ΔH relative to the lowest isomer listed (kcal/mol) |
| --- | --- |
| C=C[C@H](CCO)O/C=C\OC(C)=O | 0.0 |
| C=C[C@H](CCO)O/C=C/OC(C)=O | 2.7 |

**C11H17N5O4S2 (±0.3 kcal/mol)**

| isomer | ΔH relative to the lowest isomer listed (kcal/mol) |
| --- | --- |
| CC(=O)N[C@H](C(=O)Nc1c[nH]cn1)S(=O)(=O)N[C@H]1CCCS1 | 0.0 |
| CC(=O)N[C@H](C(=O)Nc1c[nH]cn1)S(=O)(=O)N[C@@H]1CCCS1 | 1.5 |

**C13H14O2 (±0.2 kcal/mol)**

| isomer | ΔH relative to the lowest isomer listed (kcal/mol) |
| --- | --- |
| C#CCCO/C=C/c1ccc(OC)cc1 | 0.0 |
| C#CCCO/C=C\c1ccc(OC)cc1 | 0.4 |

**C8H13NO2S (±0.2 kcal/mol)**

| isomer | ΔH relative to the lowest isomer listed (kcal/mol) |
| --- | --- |
| C=C[C@H](NC(C)=O)O/C=C\SC | 0.0 |
| C=C[C@H](NC(C)=O)O/C=C/SC | 0.8 |

**C11H16NO2P (±0.2 kcal/mol)**

| isomer | ΔH relative to the lowest isomer listed (kcal/mol) |
| --- | --- |
| C[C@H]1Cc2c[nH]cc2[C@@]1(C=O)[P@@](C)CO | 0.0 |
| C[C@H]1Cc2c[nH]cc2[C@]1(C=O)[P@](C)CO | 0.9 |
| C[C@H]1Cc2c[nH]cc2[C@]1(C=O)[P@@](C)CO | 1.3 |
| C[C@H]1Cc2c[nH]cc2[C@@]1(C=O)[P@](C)CO | 1.5 |